Calculated positions (Å) and forces (meV/Å, ±9), distorted molecules. Atoms in the order of the SMILES, hydrogens last

C=CNC(N)=O

Energy above the relaxed shape: 874 meV

atom,x (Å),y (Å),z (Å),Fx (meV/Å),Fy (meV/Å),Fz (meV/Å)
C1,-0.603,-1.814,-1.394,-1896,-6913,-903
C2,-0.472,-0.627,-1.037,1244,7783,607
N3,0.076,-0.154,0.182,-2068,2642,-4067
C4,0.354,1.163,0.427,-1215,2412,-3599
N5,0.858,1.367,1.655,241,1217,3214
O6,0.173,2.088,-0.439,673,-2852,2698
H7,-1.083,-2.107,-2.344,558,400,650
H8,-0.550,-2.617,-0.633,414,284,-690
H9,-0.667,0.221,-1.730,173,-677,675
H10,0.322,-0.811,0.777,1550,-3412,3571
H11,0.959,2.358,1.971,-194,-1400,-932
H12,0.494,0.790,2.441,518,517,-1225

Bond to hydrogen, length, relaxed length, force on H away from its neighbour:
C1–H7 1.104 1.078 -908
C1–H8 1.108 1.081 -660
C2–H9 1.112 1.080 -967
N3–H10 0.920 1.004 5161
N5–H11 1.045 1.005 -1628
N5–H12 1.041 1.004 -1393

CC#CCC(=S)OCS

Energy above the relaxed shape: 4371 meV

atom,x (Å),y (Å),z (Å),Fx (meV/Å),Fy (meV/Å),Fz (meV/Å)
C1,2.409,1.178,2.449,-1835,-1118,-2794
C2,1.035,0.674,1.900,14801,4500,6699
C3,0.073,0.429,1.422,-14807,-4491,-5856
C4,-1.318,-0.099,0.909,4374,2694,-667
C5,-0.928,-0.749,-0.449,-6811,-8685,10287
S6,-1.416,-2.431,-0.462,1329,2055,-988
O7,-0.617,0.063,-1.212,4087,6475,-8837
C8,-0.316,-0.445,-2.527,1023,-826,-3160
S9,-1.945,-0.440,-3.618,6130,8648,-3178
H10,3.162,0.413,2.212,-94,587,-401
H11,2.393,1.176,3.486,-281,483,1923
H12,2.614,2.181,2.012,74,-928,449
H13,-1.800,-0.672,1.610,-441,-2104,1338
H14,-1.940,0.784,0.895,-212,413,-1105
H15,0.280,-1.456,-2.416,-1932,1695,-198
H16,0.388,0.197,-3.179,-1288,-275,1807
H17,-2.351,-1.361,-3.140,-4117,-9122,4682

Bond to hydrogen, length, relaxed length, force on H away from its neighbour:
C1–H10 1.099 1.088 -386
C1–H11 1.037 1.088 1926
C1–H12 1.113 1.089 -999
C4–H13 1.026 1.087 2297
C4–H14 1.080 1.092 474
C8–H15 1.179 1.085 -2449
C8–H16 1.155 1.084 -1959
S9–H17 1.114 1.339 11049